**Oxime formation with NO by substituent, calculated (isolated molecules, 298.15 K, ±3 kJ/mol)**

| substituent | molecule | product | reaction enthalpy (kJ/mol) |
| --- | --- | --- | --- |
| carboxy | O=C(O)CCC(=O)C(=O)O | O=C(O)CCC(=NO)C(=O)O + O | -51 |
| H | O=CCCC(=O)O | O=C(O)CCC=NO + O | -50 |
| 2-hydroxyethyl | O=C(O)CCC(=O)CCO | O=C(O)CCC(CCO)=NO + O | -41 |
| benzyl | O=C(O)CCC(=O)Cc1ccccc1 | O=C(O)CCC(Cc1ccccc1)=NO + O | -41 |
| methyl | CC(=O)CCC(=O)O | CC(CCC(=O)O)=NO + O | -40 |
| 4-chlorophenyl | O=C(O)CCC(=O)c1ccc(Cl)cc1 | O=C(O)CCC(=NO)c1ccc(Cl)cc1 + O | -36 |